Effects of one substituent (calculated, isolated molecules, 298.15 K, ±0.5 kcal/mol)

**Bond dissociation enthalpy**

substituent	molecule	product	bond dissociation enthalpy (kcal/mol)
ethynyl	C#CCOC(=O)C(O)Cl	C#C[CH]OC(=O)C(O)Cl + [H]	88.3
formyl	O=CCOC(=O)C(O)Cl	O=C[CH]OC(=O)C(O)Cl + [H]	90.8
acetyl	CC(=O)COC(=O)C(O)Cl	CC(=O)[CH]OC(=O)C(O)Cl + [H]	91.4
chloro	O=C(OCCl)C(O)Cl	O=C(O[CH]Cl)C(O)Cl + [H]	99.1
isopropyl	CC(C)COC(=O)C(O)Cl	CC(C)[CH]OC(=O)C(O)Cl + [H]	99.5
hydroxymethyl	O=C(OCCO)C(O)Cl	O=C(O[CH]CO)C(O)Cl + [H]	100.4
trifluoromethyl	O=C(OCC(F)(F)F)C(O)Cl	O=C(O[CH]C(F)(F)F)C(O)Cl + [H]	101.0
fluoro	O=C(OCF)C(O)Cl	O=C(O[CH]F)C(O)Cl + [H]	102.3

substituent	molecule	product	bond dissociation enthalpy (kcal/mol)
4-methoxyphenyl	C#Cc1cc(-c2ccc(OC)cc2)[nH]n1	C#CC1=N[N]C(c2ccc(OC)cc2)=C1 + [H]	96.1
mercapto	C#Cc1cc(S)[nH]n1	C#CC1=N[N]C(S)=C1 + [H]	96.5
fluoro	C#Cc1cc(F)[nH]n1	C#CC1=N[N]C(F)=C1 + [H]	98.7
bromo	C#Cc1cc(Br)[nH]n1	C#CC1=N[N]C(Br)=C1 + [H]	101.1
benzyl	C#Cc1cc(Cc2ccccc2)[nH]n1	C#CC1=N[N]C(Cc2ccccc2)=C1 + [H]	101.7
aminomethyl	C#Cc1cc(CN)[nH]n1	C#CC1=N[N]C(CN)=C1 + [H]	103.0
H	C#Cc1cc[nH]n1	C#CC1=N[N]C=C1 + [H]	104.4
trifluoromethyl	C#Cc1cc(C(F)(F)F)[nH]n1	C#CC1=N[N]C(C(F)(F)F)=C1 + [H]	106.0

**Deprotonation enthalpy**

substituent	molecule	product	deprotonation enthalpy (kcal/mol)
carboxy	O=C(O)CS(=O)(=O)O	O=C(O)CS(=O)(=O)[O-]	302.3
cyanomethyl	N#CCCS(=O)(=O)O	N#CCCS(=O)(=O)[O-]	306.8
bromo	O=S(=O)(O)CBr	O=S(=O)([O-])CBr	310.2
4-fluorophenyl	O=S(=O)(O)Cc1ccc(F)cc1	O=S(=O)([O-])Cc1ccc(F)cc1	313.6
phenyl	O=S(=O)(O)Cc1ccccc1	O=S(=O)([O-])Cc1ccccc1	316.1
allyl	C=CCCS(=O)(=O)O	C=CCCS(=O)(=O)[O-]	317.9
ethyl	CCCS(=O)(=O)O	CCCS(=O)(=O)[O-]	318.3
cyclopropyl	O=S(=O)(O)CC1CC1	O=S(=O)([O-])CC1CC1	318.6